Computed proton affinities (isolated molecules, 298.15 K, from a machine-learned potential, ±0.02 eV)

**N#Cc1cnccc1S**

| ion formed | atom | proton affinity (eV) |
| --- | --- | --- |
| N#Cc1c[nH+]ccc1S | N | 9.261 |
| [NH+]#Cc1cnccc1S | N | 8.099 |
| N#Cc1cnccc1[SH2+] | S | 7.443 |

**C#Cc1c[nH]c(OC(C)=O)n1**

| ion formed | atom | proton affinity (eV) |
| --- | --- | --- |
| C#Cc1c[nH]c(OC(C)=O)[nH+]1 | N | 9.799 |

**COCC1=CCCC1c1ccc(OC)cc1**

| ion formed | atom | proton affinity (eV) |
| --- | --- | --- |
| COc1ccc(C2CCC=C2C[OH+]C)cc1 | O | 9.160 |
| COCC1=CCCC1c1ccc([OH+]C)cc1 | O | 8.339 |

**C1CSC23CCOCC2CCC3C1**

| ion formed | atom | proton affinity (eV) |
| --- | --- | --- |
| C1C[SH+]C23CCOCC2CCC3C1 | S | 9.106 |
| C1CSC23CC[OH+]CC2CCC3C1 | O | 8.810 |

**c1cc2c(o1)CCOC2**

| ion formed | atom | proton affinity (eV) |
| --- | --- | --- |
| c1cc2c(o1)CC[OH+]C2 | O | 8.402 |

**C=CC(CC(C=C)C1CO1)c1ccc(N)cc1**

| ion formed | atom | proton affinity (eV) |
| --- | --- | --- |
| C=CC(CC(C=C)C1CO1)c1ccc([NH3+])cc1 | N | 9.309 |
| C=CC(CC(C=C)C1C[OH+]1)c1ccc(N)cc1 | O | 8.984 |